## Geometry (calculated, gas phase, Å, at the energy minimum)

22
C8H12O2
C -0.370 -0.081 1.021
C -2.170 2.888 -0.043
H 2.000 -2.032 1.683
H -1.305 3.528 -0.211
C 1.990 -1.922 -1.149
H 0.417 -1.943 2.455
C 1.101 -0.975 -0.806
C 0.925 -2.058 1.501
C -1.787 1.772 0.878
H -0.769 -0.137 2.022
O -0.845 0.986 0.286
H 1.244 -0.110 -2.750
H -0.355 0.056 -2.013
H -2.975 3.462 0.401
H 2.305 -2.698 -0.470
C 0.513 -0.971 0.544
H 0.682 -3.043 1.102
H -2.474 2.484 -1.006
C 0.715 0.071 -1.817
H 0.959 1.072 -1.465
O -2.225 1.579 1.978
H 2.423 -1.929 -2.139

Structure: C=C(C)/C(C)=C\OC(C)=O

25
C11H13N
C 1.622 -0.205 0.579
C 2.030 -1.621 -1.468
H 2.879 -0.997 -1.752
H 1.567 -2.019 -2.369
N -3.526 1.385 0.732
H 0.736 1.751 0.476
H -4.238 1.577 -1.187
H -0.477 -1.122 -2.021
C -0.218 -0.680 -1.064
C -3.428 1.185 -0.585
C 2.095 -0.954 1.578
H 2.033 -2.034 1.554
C 1.720 1.294 0.581
C -2.371 0.518 -1.189
H -2.626 1.047 2.547
H 2.543 -0.500 2.451
C -1.430 0.221 0.972
H -0.676 -0.159 1.645
C -2.532 0.896 1.479
C -1.323 0.027 -0.407
H 2.177 1.652 1.502
H 2.322 1.632 -0.263
H -2.360 0.386 -2.263
H 2.432 -2.450 -0.884
C 1.050 -0.832 -0.646

Structure: C=C(C)/C(C)=C\c1ccncc1

18
C6H12
H -1.562 0.145 -2.587
C 1.031 -1.278 0.715
C 0.793 0.033 -0.033
H -1.855 0.752 0.807
H 0.763 2.164 0.403
H 0.223 1.149 1.744
H 0.930 -2.134 0.049
C -0.541 0.039 -0.741
C -0.611 0.139 -2.071
H -2.672 -0.059 -0.529
H -1.787 -0.996 0.676
H 1.935 1.242 1.351
H 0.284 0.220 -2.674
H 1.562 0.127 -0.804
C -1.782 -0.072 0.097
H 0.321 -1.397 1.534
C 0.934 1.220 0.920
H 2.033 -1.293 1.144

Structure: C=C(C)C(C)C